**Isomers, calculated (gas phase, 298.15 K)**

**C6H14NO5P (±0.6 kcal/mol)**

| isomer | relative enthalpy (kcal/mol) |
| --- | --- |
| COP(=O)(OC)OCCNC(C)=O | 0.0 |
| CCNC(=O)COP(=O)(OC)OC | 2.6 |
| COP(=O)(OC)O[C@@H]1C[C@H](N)CO1 | 16.9 |
| COP(=O)(CCCC[N+](=O)[O-])OC | 82.4 |

**C11H13BrO (±0.2 kcal/mol)**

| isomer | relative enthalpy (kcal/mol) |
| --- | --- |
| C=C[C@@H](Br)C[C@@H](C=C)c1ccco1 | 0.0 |
| C=C[C@@H](Br)C[C@H](C=C)c1ccco1 | 0.3 |

**C9H13F3O2 (±0.2 kcal/mol)**

| isomer | relative enthalpy (kcal/mol) |
| --- | --- |
| CC(=O)O[C@@H]1CCCC[C@H]1C(F)(F)F | 0.0 |
| CC(=O)O[C@@H]1CCCC[C@@H]1C(F)(F)F | 0.0 |

**C8H9F3N4O2 (±0.3 kcal/mol)**

| isomer | relative enthalpy (kcal/mol) |
| --- | --- |
| CN(C)c1nncc(/C=N/O)c1OC(F)(F)F | 0.0 |
| CN(C)c1nncc(/C=N\O)c1OC(F)(F)F | 3.3 |

**C11H11N3O3S2 (±0.8 kcal/mol)**

| isomer | relative enthalpy (kcal/mol) |
| --- | --- |
| CS(=O)(=O)c1csnc1NC(=O)Nc1ccccc1 | 0.0 |
| O=[N+]([O-])c1cc(SCc2ccc(CCO)nc2)sn1 | 84.3 |

**C10H14O2S (±0.2 kcal/mol)**

| isomer | relative enthalpy (kcal/mol) |
| --- | --- |
| C=C[C@@H](CC(=O)O)S/C=C\C1CC1 | 0.0 |
| C=C[C@@H](CC(=O)O)S/C=C/C1CC1 | 0.4 |